**Reaction enthalpies from bond strengths, calculated (gas phase, 298.15 K, bond dissociation enthalpies in kJ/mol, from a machine-learned potential, ±2 kJ/mol)**

O=NC(CB(O)O)C(=O)O + CCl → CC(=O)O + O=NC(Cl)CB(O)O; broken C-C in O=NC(CB(O)O)C(=O)O 239, C-Cl in CCl 350; formed C-C in CC(=O)O 392, C-Cl in O=NC(Cl)CB(O)O 212; ΔH 589 - 604 = -15 kJ/mol